Conformers, computed (gas phase, atoms numbered as in the SMILES, hydrogens last, ±0.1 kcal/mol):

**CC(C)(C[Si](C)(C)C)[C@@H]1C[C@@H](NO)N[C@@H]1S(N)(=O)=O**

conformer	shape	ΔE (kcal/mol)
1	C1-C2-C4-Si5 76°; C2-C4-Si5-C6 -48°; C1-C2-C9-C10 -179°; C10-C11-N12-O13 176°; C11-N12-O13-H42 125°	0.00
2	C1-C2-C4-Si5 -61°; C2-C4-Si5-C6 52°; C1-C2-C9-C10 -62°; C10-C11-N12-O13 43°; C11-N12-O13-H42 109°	0.14
3	C1-C2-C4-Si5 48°; C2-C4-Si5-C6 166°; C1-C2-C9-C10 -66°; C10-C11-N12-O13 43°; C11-N12-O13-H42 107°	0.46
4	C1-C2-C4-Si5 -177°; C2-C4-Si5-C6 -73°; C1-C2-C9-C10 55°; C10-C11-N12-O13 165°; C11-N12-O13-H42 -52°; hydrogen bond O13-H···N14 2.20 Å	1.42
5	C1-C2-C4-Si5 -44°; C2-C4-Si5-C6 -52°; C1-C2-C9-C10 55°; C10-C11-N12-O13 -176°; C11-N12-O13-H42 -109°	1.87

**CC(C)(C[Si](C)(C)C)[C@@H]1C[C@@H](NO)N[C@H]1S(N)(=O)=O**

conformer	shape	ΔE (kcal/mol)
1	C1-C2-C4-Si5 46°; C2-C4-Si5-C6 166°; C1-C2-C9-C10 -58°; C10-C11-N12-O13 161°; C11-N12-O13-H42 127°; hydrogen bond N12-H···O18 2.03 Å	0.00
2	C1-C2-C4-Si5 -164°; C2-C4-Si5-C6 -42°; C1-C2-C9-C10 66°; C10-C11-N12-O13 159°; C11-N12-O13-H42 123°	0.57
3	C1-C2-C4-Si5 -44°; C2-C4-Si5-C6 -167°; C1-C2-C9-C10 -178°; C10-C11-N12-O13 177°; C11-N12-O13-H42 128°	2.71
4	C1-C2-C4-Si5 -45°; C2-C4-Si5-C6 -165°; C1-C2-C9-C10 -54°; C10-C11-N12-O13 -63°; C11-N12-O13-H42 -122°	2.92
5	C1-C2-C4-Si5 -46°; C2-C4-Si5-C6 -42°; C1-C2-C9-C10 -53°; C10-C11-N12-O13 -62°; C11-N12-O13-H42 -125°; hydrogen bond N12-H···O19 2.15 Å	3.38

**CC(C)(C[Si](C)(C)C)[C@@H]1C[C@H](NO)N[C@H]1S(N)(=O)=O**

conformer	shape	ΔE (kcal/mol)
1	C1-C2-C4-Si5 47°; C2-C4-Si5-C6 -77°; C1-C2-C9-C10 62°; C10-C11-N12-O13 -176°; C11-N12-O13-H42 -123°	0.00
2	C1-C2-C4-Si5 64°; C2-C4-Si5-C6 -170°; C1-C2-C9-C10 -179°; C10-C11-N12-O13 -42°; C11-N12-O13-H42 -105°	0.79
3	C1-C2-C4-Si5 -77°; C2-C4-Si5-C6 47°; C1-C2-C9-C10 60°; C10-C11-N12-O13 -177°; C11-N12-O13-H42 -126°	0.85
4	C1-C2-C4-Si5 -164°; C2-C4-Si5-C6 81°; C1-C2-C9-C10 66°; C10-C11-N12-O13 57°; C11-N12-O13-H42 126°	0.96
5	C1-C2-C4-Si5 -77°; C2-C4-Si5-C6 166°; C1-C2-C9-C10 61°; C10-C11-N12-O13 174°; C11-N12-O13-H42 123°	2.08

**CS(=O)(=O)c1cncc(CN)c1**

conformer	shape	ΔE (kcal/mol)
1	C1-S2-C5-C6 -92°; C8-C9-C10-N11 131°; C9-C10-N11-H20 -70°	0.00
2	C1-S2-C5-C6 87°; C8-C9-C10-N11 147°; C9-C10-N11-H20 174°	0.11
3	C1-S2-C5-C6 90°; C8-C9-C10-N11 48°; C9-C10-N11-H20 -174°	0.33
4	C1-S2-C5-C6 -83°; C8-C9-C10-N11 99°; C9-C10-N11-H20 60°	0.76
5	C1-S2-C5-C6 88°; C8-C9-C10-N11 -166°; C9-C10-N11-H20 56°	0.93

**COC[C@@H](C=O)OC(F)(F)F**

conformer	shape	ΔE (kcal/mol)
1	C1-O2-C3-C4 180°; O2-C3-C4-C5 -54°; C3-C4-C5-O6 -73°; C3-C4-O7-C8 152°; C4-O7-C8-F9 55°	0.00
2	C1-O2-C3-C4 177°; O2-C3-C4-C5 167°; C3-C4-C5-O6 -51°; C3-C4-O7-C8 140°; C4-O7-C8-F9 -65°	0.43
3	C1-O2-C3-C4 -76°; O2-C3-C4-C5 175°; C3-C4-C5-O6 -60°; C3-C4-O7-C8 143°; C4-O7-C8-F9 57°	1.08
4	C1-O2-C3-C4 -180°; O2-C3-C4-C5 60°; C3-C4-C5-O6 115°; C3-C4-O7-C8 143°; C4-O7-C8-F9 -66°	1.64
5	C1-O2-C3-C4 -169°; O2-C3-C4-C5 80°; C3-C4-C5-O6 -5°; C3-C4-O7-C8 106°; C4-O7-C8-F9 -57°	1.95

**CC(=O)OC(=O)CC(=O)OC(F)(F)F**

conformer	shape	ΔE (kcal/mol)
1	C1-C2-O4-C5 163°; C2-O4-C5-O6 158°; O4-C5-C7-C8 -43°; C5-C7-C8-O9 -11°; C7-C8-O10-C11 178°	0.00
2	C1-C2-O4-C5 -43°; C2-O4-C5-O6 -18°; O4-C5-C7-C8 -77°; C5-C7-C8-O9 -4°; C7-C8-O10-C11 179°	0.81
3	C1-C2-O4-C5 43°; C2-O4-C5-O6 14°; O4-C5-C7-C8 51°; C5-C7-C8-O9 -134°; C7-C8-O10-C11 -178°	1.73
4	C1-C2-O4-C5 40°; C2-O4-C5-O6 8°; O4-C5-C7-C8 173°; C5-C7-C8-O9 107°; C7-C8-O10-C11 178°	1.88